Computed positions (Å), relaxed molecules. Atoms in the order of the SMILES, hydrogens last

atom x y z
C1 1.208 4.441 -1.032
C2 1.300 3.102 -0.347
O3 0.209 2.301 -0.836
C4 0.149 1.057 -0.326
O5 0.937 0.636 0.485
C6 -0.988 0.336 -0.938
C7 -1.370 -0.935 -0.731
C8 -0.875 -1.978 0.179
C9 -0.964 -3.305 -0.247
C10 -0.543 -4.325 0.594
N11 -0.074 -4.118 1.827
C12 -0.015 -2.848 2.239
C13 -0.391 -1.756 1.468
H14 1.273 4.326 -2.111
H15 2.029 5.077 -0.703
H16 0.270 4.935 -0.790
H17 2.234 2.589 -0.569
H18 1.214 3.186 0.734
H19 -1.525 0.908 -1.680
H20 -2.181 -1.276 -1.366
H21 -1.352 -3.541 -1.229
H22 -0.595 -5.356 0.270
H23 0.358 -2.695 3.243
H24 -0.305 -0.760 1.865

Bonds of each atom but hydrogen, with their lengths:
C1: C2 1.507, H14 1.087, H15 1.089, H16 1.087
C2: C1 1.507, O3 1.439, H17 1.088, H18 1.088
O3: C2 1.439, C4 1.346
C4: O3 1.346, O5 1.207, C6 1.479
O5: C4 1.207
C6: C4 1.479, C7 1.343, H19 1.080
C7: C6 1.343, C8 1.470, H20 1.085
C8: C7 1.470, C9 1.397, C13 1.395
C9: C8 1.397, C10 1.387, H21 1.082
C10: C9 1.387, N11 1.335, H22 1.082
N11: C10 1.335, C12 1.336
C12: N11 1.336, C13 1.389, H23 1.082
C13: C8 1.395, C12 1.389, H24 1.076

Double bonds: C4=O5, C6=C7
Aromatic bonds: C8:C9, C8:C13, C9:C10, C10:N11, N11:C12, C12:C13

SMILES: CCOC(=O)/C=C\c1ccncc1

atom x y z
C1 -2.641 0.130 -3.407
C2 -1.893 0.258 -2.111
C3 -0.987 1.296 -1.908
C4 -0.319 1.439 -0.696
C5 -0.536 0.533 0.338
C6 0.210 0.683 1.634
C7 1.187 -0.456 1.902
S8 2.432 -0.471 0.586
C9 3.537 -1.622 1.408
O10 3.086 0.859 0.627
N11 -0.791 0.633 2.757
O12 -0.768 1.614 3.456
C13 -1.438 -0.513 0.142
C14 -2.108 -0.644 -1.067
H15 -3.578 0.686 -3.367
H16 -2.882 -0.910 -3.620
H17 -2.058 0.524 -4.236
H18 -0.797 2.002 -2.706
H19 0.391 2.244 -0.559
H20 0.732 1.639 1.678
H21 1.705 -0.304 2.851
H22 0.678 -1.421 1.901
H23 4.396 -1.755 0.756
H24 3.850 -1.189 2.357
H25 3.028 -2.574 1.555
H26 -1.625 -1.222 0.938
H27 -2.808 -1.458 -1.204

Bonds of each atom but hydrogen, with their lengths:
C1: C2 1.502, H15 1.090, H16 1.089, H17 1.087
C2: C1 1.502, C3 1.393, C14 1.396
C3: C2 1.393, C4 1.391, H18 1.082
C4: C3 1.391, C5 1.392, H19 1.082
C5: C4 1.392, C6 1.503, C13 1.395
C6: C5 1.503, C7 1.524, N11 1.505, H20 1.090
C7: C6 1.524, S8 1.812, H21 1.092, H22 1.091
S8: C7 1.812, C9 1.795, O10 1.483
C9: S8 1.795, H23 1.087, H24 1.089, H25 1.089
O10: S8 1.483
N11: C6 1.505, O12 1.205
O12: N11 1.205
C13: C5 1.395, C14 1.388, H26 1.082
C14: C2 1.396, C13 1.388, H27 1.082

Double bonds: S8=O10, N11=O12
Aromatic bonds: C2:C3, C2:C14, C3:C4, C4:C5, C5:C13, C13:C14

SMILES: Cc1ccc([C@H](C[S@](C)=O)N=O)cc1

atom x y z
C1 0.753 3.146 3.080
O2 0.847 2.551 1.807
C3 0.736 1.143 1.891
C4 0.907 0.582 0.521
C5 0.131 -0.349 -0.053
C6 0.470 -0.866 -1.399
C7 0.201 -2.189 -1.750
C8 0.560 -2.648 -3.011
N9 1.143 -1.891 -3.943
C10 1.381 -0.619 -3.610
C11 1.069 -0.068 -2.374
C12 -1.052 -0.954 0.635
C13 -2.207 -0.083 1.054
C14 -2.364 -1.035 -0.095
H15 0.863 4.218 2.945
H16 -0.216 2.938 3.543
H17 1.543 2.783 3.744
H18 -0.226 0.858 2.326
H19 1.526 0.754 2.549
H20 1.771 0.957 -0.015
H21 -0.278 -2.859 -1.051
H22 0.367 -3.677 -3.288
H23 1.840 -0.006 -4.374
H24 1.271 0.976 -2.187
H25 -0.831 -1.786 1.293
H26 -2.133 0.969 0.822
H27 -2.705 -0.317 1.983
H28 -2.395 -0.613 -1.089
H29 -2.973 -1.915 0.047

Bonds of each atom but hydrogen, with their lengths:
C1: O2 1.408, H15 1.086, H16 1.094, H17 1.094
O2: C1 1.408, C3 1.415
C3: O2 1.415, C4 1.490, H18 1.094, H19 1.099
C4: C3 1.490, C5 1.341, H20 1.084
C5: C4 1.341, C6 1.481, C12 1.496
C6: C5 1.481, C7 1.395, C11 1.395
C7: C6 1.395, C8 1.389, H21 1.080
C8: C7 1.389, N9 1.335, H22 1.083
N9: C8 1.335, C10 1.336
C10: N9 1.336, C11 1.389, H23 1.082
C11: C6 1.395, C10 1.389, H24 1.080
C12: C5 1.496, C13 1.506, C14 1.504, H25 1.084
C13: C12 1.506, C14 1.500, H26 1.080, H27 1.080
C14: C12 1.504, C13 1.500, H28 1.080, H29 1.080

Double bond: C4=C5
Aromatic bonds: C6:C7, C6:C11, C7:C8, C8:N9, N9:C10, C10:C11

SMILES: COC/C=C(/c1ccncc1)C1CC1

atom x y z
C1 0.036 2.517 0.349
C2 0.738 1.191 0.236
O3 1.371 0.858 -0.750
N4 0.603 0.374 1.327
C5 1.000 -1.003 1.274
O6 0.010 -1.884 0.783
C7 -0.159 -1.875 -0.609
C8 -1.207 -0.891 -1.086
O9 -1.840 -0.126 -0.411
O10 -1.355 -1.001 -2.418
H11 0.145 2.946 1.343
H12 -1.024 2.355 0.156
H13 0.438 3.194 -0.397
H14 -0.122 0.612 1.980
H15 1.203 -1.347 2.283
H16 1.900 -1.060 0.664
H17 0.770 -1.645 -1.136
H18 -0.489 -2.868 -0.911
H19 -2.016 -0.346 -2.677

Bonds of each atom but hydrogen, with their lengths:
C1: C2 1.505, H11 1.088, H12 1.090, H13 1.085
C2: C1 1.505, O3 1.218, N4 1.370
O3: C2 1.218
N4: C2 1.370, C5 1.434, H14 1.004
C5: N4 1.434, O6 1.413, H15 1.085, H16 1.089
O6: C5 1.413, C7 1.402
C7: O6 1.402, C8 1.515, H17 1.093, H18 1.089
C8: C7 1.515, O9 1.201, O10 1.345
O9: C8 1.201
O10: C8 1.345, H19 0.966

Double bonds: C2=O3, C8=O9

SMILES: CC(=O)NCOCC(=O)O

atom x y z
C1 -3.460 2.167 -2.125
O2 -2.065 2.354 -1.987
C3 -1.461 1.732 -0.939
C4 -0.085 1.936 -0.824
C5 0.619 1.342 0.208
C6 -0.025 0.538 1.153
C7 0.746 -0.145 2.249
C8 1.145 -1.546 1.834
Cl9 1.942 -2.396 3.196
O10 2.047 -1.448 0.760
C11 2.055 -2.490 -0.119
C12 3.084 -2.261 -1.180
O13 1.327 -3.438 -0.026
C14 -1.395 0.347 1.024
C15 -2.122 0.933 -0.012
H16 -3.997 2.542 -1.252
H17 -3.752 2.736 -3.000
H18 -3.704 1.115 -2.276
H19 0.408 2.563 -1.553
H20 1.687 1.501 0.286
H21 1.651 0.408 2.498
H22 0.143 -0.226 3.153
H23 0.298 -2.163 1.552
H24 4.072 -2.251 -0.725
H25 3.021 -3.050 -1.919
H26 2.922 -1.290 -1.644
H27 -1.917 -0.270 1.745
H28 -3.185 0.761 -0.077

Bonds of each atom but hydrogen, with their lengths:
C1: O2 1.414, H16 1.091, H17 1.084, H18 1.090
O2: C1 1.414, C3 1.360
C3: O2 1.360, C4 1.396, C15 1.391
C4: C3 1.396, C5 1.383, H19 1.081
C5: C4 1.383, C6 1.398, H20 1.083
C6: C5 1.398, C7 1.504, C14 1.389
C7: C6 1.504, C8 1.515, H21 1.089, H22 1.090
C8: C7 1.515, Cl9 1.792, O10 1.406, H23 1.085
Cl9: C8 1.792
O10: C8 1.406, C11 1.363
C11: O10 1.363, C12 1.496, O13 1.199
C12: C11 1.496, H24 1.088, H25 1.083, H26 1.088
O13: C11 1.199
C14: C6 1.389, C15 1.395, H27 1.083
C15: C3 1.391, C14 1.395, H28 1.079

Double bond: C11=O13
Aromatic bonds: C3:C4, C3:C15, C4:C5, C5:C6, C6:C14, C14:C15

SMILES: COc1ccc(C[C@H](Cl)OC(C)=O)cc1

atom x y z
C1 1.750 -1.490 1.159
C2 0.219 -1.525 1.107
Si3 -0.464 -1.136 -0.582
C4 0.162 0.540 -1.188
C5 -0.221 1.623 -0.222
C6 -1.515 2.346 -0.494
O7 0.461 1.877 0.751
H8 2.190 -2.154 0.414
H9 2.118 -1.802 2.136
H10 2.118 -0.482 0.975
H11 -0.191 -0.809 1.822
H12 -0.152 -2.509 1.404
H13 -0.039 -2.154 -1.567
H14 -1.945 -1.100 -0.557
H15 1.249 0.485 -1.249
H16 -0.248 0.727 -2.181
H17 -1.413 2.940 -1.404
H18 -2.319 1.629 -0.665
H19 -1.761 2.995 0.341

Bonds of each atom but hydrogen, with their lengths:
C1: C2 1.532, H8 1.091, H9 1.090, H10 1.089
C2: C1 1.532, Si3 1.863, H11 1.092, H12 1.093
Si3: C2 1.863, C4 1.889, H13 1.479, H14 1.482
C4: Si3 1.889, C5 1.501, H15 1.090, H16 1.090
C5: C4 1.501, C6 1.507, O7 1.215
C6: C5 1.507, H17 1.091, H18 1.091, H19 1.086
O7: C5 1.215

Double bond: C5=O7

SMILES: CC[SiH2]CC(C)=O

atom x y z
C1 -2.614 -4.169 2.040
O2 -2.286 -4.730 0.783
C3 -1.582 -3.939 -0.052
C4 -1.162 -2.681 0.166
C5 -0.407 -1.978 -0.850
C6 0.072 -0.717 -0.774
C7 -0.086 0.173 0.358
C8 0.380 1.433 0.445
C9 1.146 2.186 -0.579
C10 2.480 2.858 -0.157
C11 2.120 4.050 -1.069
C12 0.646 3.600 -0.978
H13 -3.163 -4.933 2.579
H14 -1.710 -3.904 2.592
H15 -3.236 -3.281 1.917
H16 -1.373 -4.452 -0.980
H17 -1.380 -2.184 1.099
H18 -0.213 -2.534 -1.760
H19 0.619 -0.345 -1.629
H20 -0.630 -0.209 1.213
H21 0.183 1.981 1.363
H22 1.310 1.595 -1.479
H23 2.440 3.145 0.895
H24 3.402 2.313 -0.343
H25 2.371 5.050 -0.725
H26 2.512 3.910 -2.075
H27 0.018 3.684 -1.862
H28 0.143 4.074 -0.134

Bonds of each atom but hydrogen, with their lengths:
C1: O2 1.415, H13 1.084, H14 1.092, H15 1.091
O2: C1 1.415, C3 1.349
C3: O2 1.349, C4 1.344, H16 1.081
C4: C3 1.344, C5 1.448, H17 1.079
C5: C4 1.448, C6 1.351, H18 1.084
C6: C5 1.351, C7 1.449, H19 1.081
C7: C6 1.449, C8 1.346, H20 1.083
C8: C7 1.346, C9 1.484, H21 1.087
C9: C8 1.484, C10 1.552, C12 1.552, H22 1.089
C10: C9 1.552, C11 1.543, H23 1.091, H24 1.087
C11: C10 1.543, C12 1.544, H25 1.087, H26 1.089
C12: C9 1.552, C11 1.544, H27 1.088, H28 1.091

Double bonds: C3=C4, C5=C6, C7=C8

SMILES: CO/C=C/C=C\C=C/C1CCC1

atom x y z
N1 2.331 -5.049 -0.097
C2 1.568 -4.244 -0.423
C3 0.629 -3.196 -0.825
C4 1.016 -1.866 -0.236
N5 0.165 -1.179 0.399
C6 0.613 0.099 0.926
C7 -0.263 1.229 0.453
C8 -1.626 1.061 0.231
C9 -2.380 2.157 -0.169
N10 -1.879 3.382 -0.357
C11 -0.572 3.530 -0.144
C12 0.269 2.497 0.253
H13 -0.376 -3.453 -0.500
H14 0.636 -3.134 -1.915
H15 2.048 -1.537 -0.392
H16 0.546 0.037 2.014
H17 1.658 0.310 0.668
H18 -2.089 0.094 0.362
H19 -3.442 2.048 -0.346
H20 -0.173 4.524 -0.303
H21 1.324 2.686 0.401

Bonds of each atom but hydrogen, with their lengths:
N1: C2 1.156
C2: N1 1.156, C3 1.463
C3: C2 1.463, C4 1.505, H13 1.087, H14 1.092
C4: C3 1.505, N5 1.265, H15 1.094
N5: C4 1.265, C6 1.453
C6: N5 1.453, C7 1.506, H16 1.092, H17 1.097
C7: C6 1.506, C8 1.391, C12 1.390
C8: C7 1.391, C9 1.389, H18 1.080
C9: C8 1.389, N10 1.337, H19 1.082
N10: C9 1.337, C11 1.332
C11: N10 1.332, C12 1.390, H20 1.083
C12: C7 1.390, C11 1.390, H21 1.082

Double bond: C4=N5
Triple bond: N1#C2
Aromatic bonds: C7:C8, C7:C12, C8:C9, C9:N10, N10:C11, C11:C12

SMILES: N#CC/C=N/Cc1ccncc1